Bond lengths and angles (computed, gas phase, atoms numbered as in the SMILES, hydrogens last):

**NCCOC(=O)CON=O**

| bond | length (Å) |
| --- | --- |
| N1-C2 | 1.458 |
| C2-C3 | 1.505 |
| C3-O4 | 1.444 |
| O4-C5 | 1.339 |
| C5=O6 | 1.199 |
| C5-C7 | 1.515 |
| C7-O8 | 1.411 |
| O8-N9 | 1.442 |
| N9=O10 | 1.165 |

| angle | value (degrees) |
| --- | --- |
| N1-C2-C3 | 110.0 |
| C2-C3-O4 | 106.8 |
| C3-O4-C5 | 115.0 |
| O4-C5-O6 | 125.1 |
| O4-C5-C7 | 109.8 |
| O6-C5-C7 | 125.0 |
| C5-C7-O8 | 111.5 |
| C7-O8-N9 | 108.3 |
| O8-N9-O10 | 110.6 |

**NCCOC(=O)Cc1ccc(F)cc1**

| bond | length (Å) |
| --- | --- |
| N1-C2 | 1.460 |
| C2-C3 | 1.510 |
| C3-O4 | 1.442 |
| O4-C5 | 1.343 |
| C5=O6 | 1.204 |
| C5-C7 | 1.510 |
| C7-C8 | 1.510 |
| C8:C9 | 1.394 |
| C9:C10 | 1.390 |
| C10:C11 | 1.383 |
| C11-F12 | 1.343 |
| C11:C13 | 1.383 |
| C13:C14 | 1.391 |
| C14:C8 | 1.394 |

| angle | value (degrees) |
| --- | --- |
| N1-C2-C3 | 109.8 |
| C2-C3-O4 | 109.9 |
| C3-O4-C5 | 116.0 |
| O4-C5-O6 | 124.6 |
| O4-C5-C7 | 110.3 |
| O6-C5-C7 | 125.1 |
| C5-C7-C8 | 108.8 |
| C7-C8-C9 | 120.2 |
| C7-C8-C14 | 120.8 |
| C9-C8-C14 | 119.0 |
| C8-C9-C10 | 120.9 |
| C9-C10-C11 | 118.5 |
| C10-C11-F12 | 118.9 |
| C10-C11-C13 | 122.3 |

**NCOC(=O)CC(N)=O**

| bond | length (Å) |
| --- | --- |
| N1-C2 | 1.411 |
| C2-O3 | 1.467 |
| O3-C4 | 1.331 |
| C4=O5 | 1.212 |
| C4-C6 | 1.507 |
| C6-C7 | 1.524 |
| C7-N8 | 1.350 |
| C7=O9 | 1.216 |

| angle | value (degrees) |
| --- | --- |
| N1-C2-O3 | 110.6 |
| C2-O3-C4 | 115.1 |
| O3-C4-O5 | 123.2 |
| O3-C4-C6 | 111.3 |
| O5-C4-C6 | 125.5 |
| C4-C6-C7 | 117.5 |
| C6-C7-N8 | 116.3 |
| C6-C7-O9 | 119.7 |
| N8-C7-O9 | 123.9 |

**NCOC(=O)C[C@@H]1CO1**

| bond | length (Å) |
| --- | --- |
| N1-C2 | 1.414 |
| C2-O3 | 1.462 |
| O3-C4 | 1.339 |
| C4=O5 | 1.207 |
| C4-C6 | 1.507 |
| C6-C7 | 1.499 |
| C7-C8 | 1.458 |
| C8-O9 | 1.433 |
| O9-C7 | 1.428 |

| angle | value (degrees) |
| --- | --- |
| N1-C2-O3 | 110.7 |
| C2-O3-C4 | 114.8 |
| O3-C4-O5 | 123.7 |
| O3-C4-C6 | 111.4 |
| O5-C4-C6 | 124.8 |
| C4-C6-C7 | 111.9 |
| C6-C7-C8 | 121.0 |
| C6-C7-O9 | 115.0 |
| C8-C7-O9 | 59.5 |
| C7-C8-O9 | 59.2 |
| C8-O9-C7 | 61.3 |